Geometry, calculated (gas phase, Å, at the energy minimum)

17
C6H10O
C 0.153 -1.821 1.228
C 0.447 -0.665 -0.970
H -0.570 -2.287 1.895
H -0.255 2.612 -1.377
C -0.372 1.707 -0.778
C 0.535 0.624 -1.313
H -1.076 -2.068 -0.519
H -1.420 1.414 -0.794
H 1.041 2.401 0.784
C 0.011 2.026 0.644
O -0.714 1.862 1.595
H 0.656 -1.026 1.777
H 0.897 -2.569 0.957
H 1.165 -1.353 -1.404
H 1.318 0.927 -1.996
C -0.539 -1.261 -0.015
H -1.279 -0.522 0.287

Structure: CC/C=C\CC=O

20
C7H10N2O
H -2.338 1.090 1.253
N -0.951 -0.020 -0.640
C 1.726 -1.775 1.311
H 1.336 1.516 0.588
H 0.360 1.215 -1.795
H 3.056 -0.116 1.044
H 0.576 -1.263 -1.467
C -0.696 1.120 -1.510
C -0.414 0.159 0.706
N 1.486 -2.887 1.529
O -0.797 2.124 2.050
C 2.014 -0.401 1.031
H -1.006 2.043 -1.021
H -1.282 1.005 -2.419
C -0.502 -1.256 -1.261
C -1.253 1.217 1.400
H -1.030 -1.384 -2.204
H -0.602 -0.777 1.242
C 1.049 0.490 0.775
H -0.734 -2.099 -0.614

Structure: CN(C)[C@H](C=O)/C=C\C#N